**Calculated reaction enthalpies from bond strengths (isolated molecules, 298.15 K, bond dissociation enthalpies in kJ/mol, ±2 kJ/mol)**

CN(CC#N)C(=O)CF + F (hydrogen fluoride) -> CF (fluoromethane) + N#CCNC(=O)CF; broken C-N in CN(CC#N)C(=O)CF 383.4, F-H in F (hydrogen fluoride) 570.3; formed C-F in CF (fluoromethane) 461.5, N-H in N#CCNC(=O)CF 471.2; ΔH 953.7 - 932.7 = 21.0 kJ/mol